Tautomeric equilibria, calculated (isolated molecules, 298.15 K, machine-learned potential, ±1.9 kJ/mol):

tautomer A,tautomer B,ΔH (A to B) (kJ/mol),ΔG (A to B) (kJ/mol)
CCN1CCC(CO)C=C1O,CCN1CCC(CO)CC1=O,-96,-99
CCN1CCC(Cl)C=C1O,CCN1CCC(Cl)CC1=O,-88,-88
CCN1CCC(F)C=C1O,CCN1CCC(F)CC1=O,-88,-89
CCN1CCC(O)C=C1O,CCN1CCC(O)CC1=O,-92,-91